Distorted molecules: calculated positions (Å), displacements from the relaxed shape (Å), forces (kcal/mol/Å, ±0.2) and work on the way back, half of force times distance (kcal/mol); atoms in the order of the SMILES, hydrogens last

CN(Cc1ccc(Cl)cc1)C(=O)CS(C)(=O)=O:

{"atoms": ["C", "N", "C", "C", "C", "C", "C", "Cl", "C", "C", "C", "O", "C", "S", "C", "O", "O", "H", "H", "H", "H", "H", "H", "H", "H", "H", "H", "H", "H", "H", "H"],
 "positions": [[0.418, 2.087, 1.728], [0.276, 1.106, 0.725], [-0.918, 0.624, 0.24], [-1.405, -0.535, 0.729], [-0.664, -1.276, 1.743], [-1.051, -2.377, 2.214], [-2.518, -2.84, 1.745], [-2.977, -4.421, 2.563], [-3.258, -2.203, 1.032], [-2.651, -0.873, 0.567], [1.499, 0.937, -0.156], [2.6, 1.308, 0.386], [1.449, -0.127, -1.068], [1.297, 0.675, -2.791], [2.689, 1.613, -2.948], [1.349, -0.484, -3.723], [0.227, 1.458, -2.489], [-0.207, 1.661, 2.59], [1.494, 2.272, 2.01], [0.029, 3.016, 1.395], [-1.027, 0.717, -0.855], [-1.682, 1.588, 0.36], [0.471, -1.016, 1.891], [-0.622, -3.045, 2.884], [-4.278, -2.493, 0.778], [-3.287, -0.495, -0.117], [2.369, -0.633, -1.052], [0.67, -0.847, -1.141], [2.806, 2.087, -3.88], [2.997, 2.169, -2.01], [3.664, 0.726, -2.959]],
 "displacements": [[0.037, 0.003, 0.006], [-0.064, -0.079, 0.142], [0.052, -0.117, 0.091], [0.031, 0.015, -0.058], [-0.028, 0.004, 0.084], [0.043, 0.09, -0.009], [-0.153, 0.081, -0.162], [-0.033, -0.026, -0.039], [-0.075, 0.006, -0.003], [0.061, 0.155, 0.083], [0.002, 0.09, -0.128], [0.013, 0.005, 0.092], [0.018, 0.034, 0.093], [-0.055, 0.048, -0.03], [-0.185, 0.109, -0.065], [0.009, -0.068, 0.02], [-0.052, -0.123, 0.23], [0.034, -0.02, 0.069], [0.087, 0.098, -0.05], [0.023, -0.054, -0.049], [-0.036, 0.053, 0.082], [-0.009, 0.05, -0.037], [0.115, -0.091, -0.015], [-0.148, -0.011, -0.017], [-0.11, 0.087, -0.021], [0.057, -0.024, 0.079], [0.028, 0.121, 0.088], [0.102, -0.022, -0.001], [-0.011, 0.041, -0.056], [0.031, -0.012, 0.03], [-0.027, -0.062, -0.058]],
 "forces": [[-5.9, -18.6, 56.9], [145.0, -6.1, -90.3], [-51.4, 192.0, -81.0], [-2.0, -88.7, 106.5], [121.5, 104.5, -62.3], [-157.2, -116.1, -2.0], [203.7, -145.1, 195.3], [4.9, 28.6, -19.7], [-106.1, 162.9, -131.3], [-68.3, -116.7, 10.8], [2.4, 27.8, 202.9], [-60.3, -2.4, -65.9], [21.4, -6.0, -105.7], [91.3, -187.3, 11.6], [131.4, -55.6, 41.4], [-13.7, 70.2, 27.7], [-127.1, 95.9, -13.7], [23.3, 26.3, -16.1], [-29.8, -16.4, -6.4], [-15.7, 24.3, -2.8], [18.9, -12.5, 5.2], [25.2, -52.0, 8.7], [-54.6, 0.2, -0.4], [23.9, -17.3, 21.9], [8.9, 7.0, -2.2], [-38.8, 50.4, -48.2], [27.7, -16.5, 2.7], [-22.5, -3.7, 9.5], [-5.6, 20.9, -21.8], [-23.1, -5.3, -28.7], [-67.6, 55.4, -2.6]],
 "work": [[0.0], [10.8], [16.3], [3.8], [4.1], [8.6], [37.3], [0.1], [-4.7], [10.7], [11.7], [3.4], [4.8], [7.2], [16.5], [2.2], [4.2], [0.4], [1.9], [0.8], [0.5], [1.6], [3.1], [1.9], [0.2], [3.6], [0.5], [1.1], [-1.1], [0.8], [0.7]]}

Sum of the work: 152.9 kcal/mol. Energy above the relaxed shape: 156.3 kcal/mol

C=C[C@H](O/C=C\c1ccc(F)cc1)SC:

{"atoms": ["C", "C", "C", "O", "C", "C", "C", "C", "C", "C", "F", "C", "C", "S", "C", "H", "H", "H", "H", "H", "H", "H", "H", "H", "H", "H", "H", "H"],
 "positions": [[1.542, 1.482, -2.527], [0.4, 1.189, -3.185], [-0.807, 0.612, -2.454], [-0.703, 0.641, -1.099], [-1.797, 0.328, -0.379], [-1.832, 0.079, 0.85], [-0.761, -0.006, 1.867], [0.565, 0.461, 1.538], [1.548, 0.364, 2.546], [1.296, -0.141, 3.74], [2.3, -0.247, 4.658], [0.023, -0.633, 4.077], [-0.948, -0.534, 3.115], [-1.202, -1.037, -3.124], [0.278, -1.885, -2.51], [1.664, 1.36, -1.397], [2.374, 1.855, -3.006], [0.325, 1.304, -4.2], [-1.744, 1.223, -2.785], [-2.735, 0.307, -1.018], [-2.804, -0.145, 1.302], [0.823, 0.863, 0.537], [2.595, 0.716, 2.258], [-0.139, -1.02, 5.043], [-1.975, -0.892, 3.375], [0.325, -1.818, -1.466], [0.148, -2.945, -2.805], [1.119, -1.454, -2.972]],
 "displacements": [[0.008, 0.007, -0.037], [-0.003, -0.004, -0.051], [0.02, -0.019, 0.05], [-0.018, -0.01, -0.002], [0.021, -0.005, 0.03], [0.002, 0.017, -0.052], [-0.041, -0.007, 0.02], [-0.009, 0.007, -0.02], [-0.041, -0.004, 0.044], [-0.009, 0.031, -0.002], [0.012, 0.01, 0.001], [-0.018, -0.01, 0.003], [0.015, -0.005, -0.006], [-0.014, -0.001, 0.019], [0.005, 0.008, 0.024], [0.037, 0.028, 0.027], [-0.013, -0.007, 0.02], [-0.003, -0.028, 0.005], [-0.041, 0.005, 0.015], [-0.007, -0.006, -0.026], [0.01, 0.014, -0.002], [0.041, -0.021, -0.055], [0.006, -0.001, -0.029], [0.004, 0.014, -0.012], [-0.018, -0.015, 0.009], [-0.001, 0.003, -0.016], [-0.01, -0.009, 0.015], [-0.058, 0.034, 0.01]],
 "forces": [[-43.1, -21.4, 50.0], [17.2, -9.2, 96.0], [-44.8, 29.5, -64.2], [38.5, 6.9, 26.2], [-46.5, 21.0, -148.1], [-11.4, -35.8, 156.8], [53.4, 32.5, -63.0], [-18.3, -12.2, 19.2], [53.8, 46.3, -96.5], [-18.7, -37.1, 68.9], [-12.6, 3.2, -10.3], [36.4, 20.2, -16.2], [-57.7, -20.5, 25.0], [4.7, -3.6, 4.7], [-34.2, -26.8, -30.5], [-10.7, 2.0, -42.4], [35.8, 16.7, -26.1], [-7.9, 4.8, -52.3], [31.6, -19.5, 10.1], [25.7, 0.5, 22.8], [3.0, 3.0, -12.2], [-8.5, -8.2, 23.9], [-34.7, -12.9, 16.9], [-6.8, -10.3, 19.4], [22.0, 6.6, -5.5], [2.2, 2.8, 34.6], [5.5, 14.4, 3.5], [26.0, 7.3, -10.8]],
 "work": [[1.2], [2.5], [2.3], [0.4], [2.8], [4.4], [1.8], [0.2], [3.3], [0.6], [0.1], [0.5], [0.5], [0.0], [0.6], [0.7], [0.6], [0.2], [0.6], [0.4], [0.0], [0.7], [0.3], [0.2], [0.3], [0.3], [0.1], [0.7]]}

Sum of the work: 25.9 kcal/mol. Energy above the relaxed shape: 25.6 kcal/mol